Computed electron affinities of radicals (gas phase, 298.15 K, ±2 kJ/mol):

| radical | anion | electron affinity (kJ/mol) |
| --- | --- | --- |
| C[N]CNC1CC1 | C[N-]CNC1CC1 | 85 |
| CNC[N]C1CC1 | CNC[N-]C1CC1 | 90 |
| NNc1c(F)cccc1CC1(Br)CC[N]C1 | NNc1c(F)cccc1CC1(Br)CC[N-]C1 | 117 |
| N[N]c1c(F)cccc1CC1(Br)CCNC1 | N[N-]c1c(F)cccc1CC1(Br)CCNC1 | 154 |
| CC(C)c1cncc([NH])c1 | CC(C)c1cncc([NH-])c1 | 181 |
| C=C(C)C(C[CH]C(=O)O)CC=O | C=C(C)C(CC=O)C[CH-]C(=O)O | 200 |
| C=C(C)C([CH]C=O)CCC(=O)O | C=C(C)C([CH-]C=O)CCC(=O)O | 203 |
| CC(C)CN=CCC[O] | CC(C)CN=CCC[O-] | 205 |
| CS(=O)(=O)[CH]c1cccc(B(O)O)c1 | CS(=O)(=O)[CH-]c1cccc(B(O)O)c1 | 235 |
| [CH2]S(=O)(=O)Cc1cccc(B(O)O)c1 | [CH2-]S(=O)(=O)Cc1cccc(B(O)O)c1 | 242 |
| CC(C)(C)CC(=O)C=C[CH]C(N)=O | CC(C)(C)CC(=O)C=C[CH-]C(N)=O | 244 |
| [CH2]C(=O)CC(=O)CC(=O)C(=O)O | [CH2-]C(=O)CC(=O)CC(=O)C(=O)O | 251 |
| CC(C)(C)[CH]C(=O)C=CCC(N)=O | CC(C)(C)[CH-]C(=O)C=CCC(N)=O | 267 |
| [CH2]C(=O)Oc1ccc(C#N)o1 | [CH2-]C(=O)Oc1ccc(C#N)o1 | 269 |
| C=Cc1cnc(C([NH])=O)nc1 | C=Cc1cnc(C([NH-])=O)nc1 | 282 |
| CC(C)(C)CC(=O)C=CCC([NH])=O | CC(C)(C)CC(=O)C=CCC([NH-])=O | 321 |
| CC(=O)[CH]C(=O)CC(=O)C(=O)O | CC(=O)[CH-]C(=O)CC(=O)C(=O)O | 339 |
| CC(=O)CC(=O)[CH]C(=O)C(=O)O | CC(=O)CC(=O)[CH-]C(=O)C(=O)O | 343 |
| C=C(C)C(CC=O)CCC([O])=O | C=C(C)C(CC=O)CCC(=O)[O-] | 351 |
| CS(=O)(=O)Cc1cccc(B([O])O)c1 | CS(=O)(=O)Cc1cccc(B([O-])O)c1 | 359 |